## Tautomers, calculated (gas phase, 298.15 K, ±0.9 to 3 kJ/mol)

tautomer A,tautomer B,ΔH (A to B) (kJ/mol),ΔG (A to B) (kJ/mol),B at equilibrium (%)
COC(=O)c1cccc(NC=C(N)O)c1,COC(=O)c1cccc(NCC(N)=O)c1,-86,-86,>99
COC(=O)c1cccc(N=CC(N)O)c1,COC(=O)c1cccc(NCC(N)=O)c1,-92,-91,>99
COC(=O)c1cccc(NCC(=N)O)c1,COC(=O)c1cccc(NCC(N)=O)c1,-51,-52,>99
O=NCF,ON=CF,-70,-69,>99